Calculated proton affinities (gas phase, 298.15 K, ±0.03 eV)

CCNC(=O)C(N)N(C)C:

| ion formed | atom | proton affinity (eV) |
| --- | --- | --- |
| CCNC(=O)C(N)[NH+](C)C | N | 10.137 |
| CCNC(=[OH+])C(N)N(C)C | O | 9.804 |
| CCNC(=O)C([NH3+])N(C)C | N | 9.802 |

CN(C)CNS(=O)(=O)c1cccc(F)c1:

| ion formed | atom | proton affinity (eV) |
| --- | --- | --- |
| C[NH+](C)CNS(=O)(=O)c1cccc(F)c1 | N | 9.975 |

CCOC1CCCc2cc(C(F)(F)F)cc(Br)c21:

| ion formed | atom | proton affinity (eV) |
| --- | --- | --- |
| CC[OH+]C1CCCc2cc(C(F)(F)F)cc(Br)c21 | O | 8.803 |